Vibrations (calculated, gas phase, harmonic):

CS(=O)(=O)[C@@H](c1ccncn1)[C@@]12CCOC[C@@H]1CC2, C13H18N2O3S:

Vibrational wavenumbers, cm⁻¹: 29, 43, 58, 76, 100, 136, 169, 173, 198, 220, 231, 256, 260, 271, 293, 350, 365, 371, 385, 406, 451, 495, 506, 532, 560, 633, 654, 692, 696, 726, 756, 780, 807, 827, 850, 860, 885, 899, 907, 948, 957, 972, 979, 988, 995, 1007, 1026, 1038, 1055, 1066, 1090, 1103, 1140, 1166, 1168, 1180, 1182, 1188, 1193, 1234, 1248, 1255, 1259, 1264, 1280, 1285, 1313, 1318, 1341, 1352, 1355, 1370, 1373, 1385, 1392, 1420, 1425, 1459, 1461, 1484, 1494, 1496, 1502, 1507, 1514, 1598, 1623, 2968, 2979, 3060, 3061, 3065, 3066, 3076, 3080, 3090, 3109, 3120, 3129, 3143, 3167, 3176, 3181, 3191, 3234
Zero-point energy: 803 kJ/mol
Entropy at 298.15 K (vibrations below 60 cm^-1 counted as 60): 547.7 J/(mol K)
Rotational constants (GHz): 0.437, 0.360, 0.257

CS(=O)(=O)[C@@H](c1ccncn1)[C@@]12CCOC[C@H]1CC2, C13H18N2O3S:

Vibrational wavenumbers, cm⁻¹: 25, 57, 62, 95, 108, 147, 179, 191, 194, 239, 247, 271, 279, 282, 311, 314, 350, 360, 381, 428, 439, 497, 515, 536, 562, 577, 640, 689, 700, 731, 768, 782, 804, 812, 846, 864, 888, 905, 917, 931, 962, 969, 978, 982, 991, 1008, 1020, 1027, 1047, 1055, 1107, 1109, 1138, 1154, 1169, 1183, 1184, 1189, 1202, 1215, 1236, 1250, 1256, 1262, 1270, 1278, 1307, 1319, 1341, 1351, 1352, 1366, 1369, 1376, 1398, 1419, 1437, 1458, 1465, 1493, 1502, 1505, 1517, 1517, 1524, 1594, 1622, 3003, 3009, 3020, 3052, 3064, 3079, 3088, 3090, 3119, 3123, 3144, 3155, 3165, 3166, 3182, 3187, 3190, 3230
Zero-point energy: 804 kJ/mol
Entropy at 298.15 K (vibrations below 60 cm^-1 counted as 60): 541.2 J/(mol K)
Rotational constants (GHz): 0.467, 0.377, 0.279

CS(=O)(=O)[C@@H](c1ccncn1)[C@]12CCOC[C@H]1CC2, C13H18N2O3S:

Vibrational wavenumbers, cm⁻¹: 30, 59, 72, 86, 124, 144, 164, 178, 193, 208, 242, 261, 272, 282, 288, 345, 360, 378, 390, 409, 464, 490, 509, 520, 562, 635, 658, 685, 696, 715, 752, 781, 812, 827, 851, 861, 888, 903, 903, 950, 963, 972, 981, 990, 999, 1007, 1025, 1027, 1054, 1064, 1102, 1104, 1139, 1158, 1169, 1170, 1176, 1188, 1196, 1220, 1250, 1253, 1262, 1270, 1273, 1284, 1312, 1317, 1343, 1351, 1353, 1365, 1367, 1382, 1395, 1420, 1425, 1457, 1463, 1479, 1491, 1501, 1502, 1511, 1519, 1597, 1622, 3016, 3045, 3049, 3060, 3063, 3067, 3077, 3089, 3092, 3100, 3114, 3122, 3140, 3166, 3181, 3182, 3192, 3226
Zero-point energy: 804 kJ/mol
Entropy at 298.15 K (vibrations below 60 cm^-1 counted as 60): 542.2 J/(mol K)
Rotational constants (GHz): 0.549, 0.322, 0.252

CC[C@@H]1OC[C@@H]2CC[C@@H](Cl)[C@]2(NCc2nnco2)O1, C12H18ClN3O3:

Vibrational wavenumbers, cm⁻¹: 32, 64, 65, 84, 90, 95, 112, 122, 164, 200, 208, 234, 246, 273, 314, 332, 346, 379, 416, 423, 478, 508, 552, 594, 608, 647, 654, 671, 711, 726, 747, 786, 790, 828, 857, 859, 896, 913, 942, 949, 966, 973, 988, 992, 1014, 1019, 1044, 1055, 1068, 1099, 1100, 1120, 1134, 1142, 1161, 1183, 1191, 1200, 1216, 1243, 1249, 1267, 1285, 1288, 1301, 1310, 1324, 1335, 1348, 1351, 1366, 1370, 1390, 1395, 1412, 1419, 1447, 1476, 1481, 1489, 1501, 1506, 1507, 1508, 1520, 1559, 1618, 2989, 3015, 3040, 3059, 3060, 3070, 3071, 3080, 3102, 3109, 3116, 3118, 3132, 3136, 3143, 3146, 3299, 3550
Zero-point energy: 808 kJ/mol
Entropy at 298.15 K (vibrations below 60 cm^-1 counted as 60): 557.6 J/(mol K)
Rotational constants (GHz): 0.567, 0.277, 0.222

CC[C@@H]1OC[C@@H]2CC[C@H](Cl)[C@@]2(NCc2nnco2)O1, C12H18ClN3O3:

Vibrational wavenumbers, cm⁻¹: 29, 41, 66, 77, 86, 112, 140, 163, 169, 175, 188, 213, 231, 256, 287, 326, 349, 357, 398, 437, 454, 509, 552, 572, 586, 636, 645, 660, 676, 708, 723, 798, 804, 818, 849, 858, 915, 945, 956, 964, 967, 975, 985, 989, 998, 1030, 1043, 1063, 1080, 1101, 1117, 1126, 1135, 1143, 1160, 1195, 1206, 1219, 1228, 1246, 1251, 1268, 1284, 1300, 1304, 1309, 1330, 1346, 1353, 1363, 1367, 1380, 1385, 1396, 1419, 1432, 1450, 1477, 1489, 1496, 1505, 1509, 1517, 1530, 1559, 1561, 1622, 2977, 3027, 3032, 3040, 3060, 3062, 3073, 3083, 3084, 3107, 3114, 3122, 3124, 3136, 3139, 3156, 3298, 3519
Zero-point energy: 808 kJ/mol
Entropy at 298.15 K (vibrations below 60 cm^-1 counted as 60): 558.2 J/(mol K)
Rotational constants (GHz): 0.469, 0.334, 0.262